**Reaction energies, computed (isolated molecules, 298.15 K, ±0.9 kcal/mol)**

| reaction | ΔH (kcal/mol) |
| --- | --- |
| CCc1ccc2ccc(CO)cc2n1 + ClCl ⇌ CCc1ccc2ccc(C(O)Cl)cc2n1 + Cl | -32.8 |
| CCc1ccc2ccc(CO)cc2n1 + ClCl ⇌ CCc1ccc2cc(Cl)c(CO)cc2n1 + Cl | -29.2 |
| CCc1ccc2ccc(CO)cc2n1 + O[N+](=O)[O-] ⇌ CCc1ccc2c([N+](=O)[O-])cc(CO)cc2n1 + O | -26.9 |
| CCc1ccc2ccc(CO)cc2n1 + O[N+](=O)[O-] ⇌ CCc1cc([N+](=O)[O-])c2ccc(CO)cc2n1 + O | -25.5 |
| CCc1ccc2ccc(CO)cc2n1 + ClCl ⇌ CC(Cl)c1ccc2ccc(CO)cc2n1 + Cl | -30.2 |
| CCc1ccc2ccc(CO)cc2n1 + C ⇌ CC + Cc1ccc2ccc(CO)cc2n1 | 2.5 |
| CCc1ccc2ccc(CO)cc2n1 + C ⇌ CCc1ccc2ccc(C)cc2n1 + CO | 4.7 |
| CCc1ccc2ccc(CO)cc2n1 + ClCl ⇌ CCc1ccc2ccc(CO)c(Cl)c2n1 + Cl | -27.8 |
| CCc1ccc2ccc(Cl)cc2n1 + ClCl ⇌ CC(Cl)c1ccc2ccc(Cl)cc2n1 + Cl | -30.0 |
| CCc1ccc2ccc(Cl)cc2n1 + ClCl ⇌ ClCCc1ccc2ccc(Cl)cc2n1 + Cl | -28.9 |
| CCc1ccc2ccc(Cl)cc2n1 + C ⇌ CC + Cc1ccc2ccc(Cl)cc2n1 | 2.5 |
| CCc1ccc2ccc(Cl)cc2n1 + O[N+](=O)[O-] ⇌ CCc1ccc2ccc(Cl)c([N+](=O)[O-])c2n1 + O | -22.0 |
| CCc1ccc2ccc(Cl)cc2n1 + ClCl ⇌ CCc1nc2cc(Cl)ccc2cc1Cl + Cl | -28.8 |
| CCc1ccc2ccc(Cl)cc2n1 + ClCl ⇌ CCc1cc(Cl)c2ccc(Cl)cc2n1 + Cl | -29.4 |
| CCc1ccc2ccc(Cl)cc2n1 + O[N+](=O)[O-] ⇌ CCc1cc([N+](=O)[O-])c2ccc(Cl)cc2n1 + O | -25.2 |
| CCc1ccc2ccc(Cl)nc2c1 + ClCl ⇌ ClCCc1ccc2ccc(Cl)nc2c1 + Cl | -28.3 |
| CCc1ccc2ccc(Cl)nc2c1 + O[N+](=O)[O-] ⇌ CCc1ccc2ccc(Cl)nc2c1[N+](=O)[O-] + O | -24.4 |
| CCc1ccc2ccc(Cl)nc2c1 + ClCl ⇌ CCc1ccc2ccc(Cl)nc2c1Cl + Cl | -27.4 |
| CCc1ccc2ccc(Cl)nc2c1 + C ⇌ CC + Cc1ccc2ccc(Cl)nc2c1 | 2.5 |
| CCc1ccc2ccc(Cl)nc2c1 + ClCl ⇌ CCc1cc2nc(Cl)ccc2cc1Cl + Cl | -29.2 |
| CCc1ccc2ccc(Cl)nc2c1 + ClCl ⇌ CC(Cl)c1ccc2ccc(Cl)nc2c1 + Cl | -29.9 |
| CCc1ccc2ccc(Cl)nc2c1 + O[N+](=O)[O-] ⇌ CCc1cc([N+](=O)[O-])c2ccc(Cl)nc2c1 + O | -26.7 |
| CCc1ccc2ccc(N(C)C)cc2n1 + O[N+](=O)[O-] ⇌ CCc1ccc2cc([N+](=O)[O-])c(N(C)C)cc2n1 + O | -24.9 |
| CCc1ccc2ccc(N(C)C)cc2n1 + ClCl ⇌ CN(C)c1ccc2ccc(CCCl)nc2c1 + Cl | -29.2 |
| CCc1ccc2ccc(N(C)C)cc2n1 + ClCl ⇌ CCc1ccc2ccc(N(C)C)c(Cl)c2n1 + Cl | -24.5 |
| CCc1ccc2ccc(N(C)C)cc2n1 + ClCl ⇌ CCc1nc2cc(N(C)C)ccc2cc1Cl + Cl | -29.1 |
| CCc1ccc2ccc(N(C)C)cc2n1 + ClCl ⇌ CCc1ccc2ccc(N(C)CCl)cc2n1 + Cl | -33.1 |
| CCc1ccc2ccc(N(C)C)cc2n1 + C ⇌ CC + Cc1ccc2ccc(N(C)C)cc2n1 | 2.4 |
| CCc1ccc2ccc(N(C)C)cc2n1 + O[N+](=O)[O-] ⇌ CCc1nc2cc(N(C)C)ccc2cc1[N+](=O)[O-] + O | -28.1 |
| CCc1ccc2ccc(N(C)C)nc2c1 + ClCl ⇌ CCc1ccc2c(Cl)cc(N(C)C)nc2c1 + Cl | -29.9 |
| CCc1ccc2ccc(N(C)C)nc2c1 + ClCl ⇌ CCc1ccc2cc(Cl)c(N(C)C)nc2c1 + Cl | -25.4 |
| CCc1ccc2ccc(N(C)C)nc2c1 + C ⇌ CC + Cc1ccc2ccc(N(C)C)nc2c1 | 2.5 |
| CCc1ccc2ccc(N(C)C)nc2c1 + ClCl ⇌ CN(C)c1ccc2ccc(CCCl)cc2n1 + Cl | -29.0 |
| CCc1ccc2ccc(N(C)C)nc2c1 + ClCl ⇌ CCc1ccc2ccc(N(C)CCl)nc2c1 + Cl | -32.8 |
| CCc1ccc2ccc(N(C)C)nc2c1 + O[N+](=O)[O-] ⇌ CCc1ccc2c([N+](=O)[O-])cc(N(C)C)nc2c1 + O | -26.6 |
| CCc1ccc2ccc(N(C)C)nc2c1 + O[N+](=O)[O-] ⇌ CCc1ccc2ccc(N(C)C)nc2c1[N+](=O)[O-] + O | -27.5 |
| CCc1ccc2ccc(N)cc2n1 + ClCl ⇌ CCc1cc(Cl)c2ccc(N)cc2n1 + Cl | -30.0 |
| CCc1ccc2ccc(N)cc2n1 + ClCl ⇌ CCc1ccc2cc(Cl)c(N)cc2n1 + Cl | -30.0 |
| CCc1ccc2ccc(N)cc2n1 + ClCl ⇌ Nc1ccc2ccc(CCCl)nc2c1 + Cl | -29.2 |
| CCc1ccc2ccc(N)cc2n1 + C ⇌ CC + Cc1ccc2ccc(N)cc2n1 | 2.5 |
| CCc1ccc2ccc(N)cc2n1 + O[N+](=O)[O-] ⇌ CCc1ccc2cc([N+](=O)[O-])c(N)cc2n1 + O | -30.4 |
| CCc1ccc2ccc(N)cc2n1 + ClCl ⇌ CC(Cl)c1ccc2ccc(N)cc2n1 + Cl | -30.4 |
| CCc1ccc2ccc(N)cc2n1 + O[N+](=O)[O-] ⇌ CCc1nc2cc(N)ccc2cc1[N+](=O)[O-] + O | -27.4 |
| CCc1ccc2ccc(N)nc2c1 + O[N+](=O)[O-] ⇌ CCc1cc2nc(N)ccc2cc1[N+](=O)[O-] + O | -28.7 |
| CCc1ccc2ccc(N)nc2c1 + C ⇌ CC + Cc1ccc2ccc(N)nc2c1 | 2.5 |
| CCc1ccc2ccc(N)nc2c1 + ClCl ⇌ CCc1ccc2c(Cl)cc(N)nc2c1 + Cl | -29.6 |
| CCc1ccc2ccc(N)nc2c1 + ClCl ⇌ Nc1ccc2ccc(CCCl)cc2n1 + Cl | -28.9 |
| CCc1ccc2ccc(N)nc2c1 + ClCl ⇌ CCc1ccc2cc(Cl)c(N)nc2c1 + Cl | -29.6 |
| CCc1ccc2ccc(N)nc2c1 + ClCl ⇌ CC(Cl)c1ccc2ccc(N)nc2c1 + Cl | -30.4 |
| CCc1ccc2ccc(N)nc2c1 + O[N+](=O)[O-] ⇌ CCc1cc([N+](=O)[O-])c2ccc(N)nc2c1 + O | -28.2 |
| CCc1ccc2ccc(NC(C)=O)nc2c1 + O ⇌ CC(=O)O + CCc1ccc2ccc(N)nc2c1 | 1.1 |
| CCc1ccc2ccc(NC(C)=O)nc2c1 + C ⇌ CC + CCc1ccc2ccc(NC=O)nc2c1 | 8.9 |
| CCc1ccc2ccc(NC(C)=O)nc2c1 + ClCl ⇌ CCc1cc2nc(NC(C)=O)ccc2cc1Cl + Cl | -29.4 |
| CCc1ccc2ccc(NC(C)=O)nc2c1 + O[N+](=O)[O-] ⇌ CCc1ccc2c([N+](=O)[O-])cc(NC(C)=O)nc2c1 + O | -25.0 |
| CCc1ccc2ccc(NC(C)=O)nc2c1 + O[N+](=O)[O-] ⇌ CCc1cc([N+](=O)[O-])c2ccc(NC(C)=O)nc2c1 + O | -27.2 |
| CCc1ccc2ccc(NC(C)=O)nc2c1 + ClCl ⇌ CCc1ccc2ccc(NC(C)=O)nc2c1Cl + Cl | -28.3 |
| CCc1ccc2ccc(NC(C)=O)nc2c1 + C ⇌ CC + CC(=O)Nc1ccc2ccc(C)cc2n1 | 2.5 |
| CCc1ccc2ccc(NC(C)=O)nc2c1 + ClCl ⇌ CC(=O)Nc1ccc2ccc(CCCl)cc2n1 + Cl | -28.6 |